Computed forces (±0.009 eV/Å), one bond to hydrogen stretched or pressed. Atoms in the order of the SMILES, hydrogens last

molecule,bond,relaxed length (Å),length (Å),"force on H, away from its neighbour (eV/Å)",energy above the relaxed shape (eV)
O=C(CC1CC1)[C@@H](O)C(F)F,C7–H19,1.094,1.007,3.635,0.146
C=CC/C=C\CCO,C7–H19,1.089,0.958,6.435,0.370
CC[C@H]1CC[C@H](COC)CC1,C1–H14,1.090,1.417,-4.416,0.977
FC/N=C/c1ccc(Cl)cc1,C7–H16,1.080,0.993,3.941,0.157
N#CCCOCC=O,C4–H12,1.096,1.315,-3.729,0.505
FC(F)(F)O[C@@H]1N[C@H]1[SiH3],Si9–H15,1.475,1.357,2.826,0.152